## Bonds broken and formed, computed (isolated molecules, 298.15 K, bond dissociation enthalpies in kJ/mol, ±2 kJ/mol)

CC(=O)C=CC=NOC(F)(F)F + ammonia (N) -> NOC(F)(F)F + CC(=O)C=CC=N: ΔH 53.8 kJ/mol
  broken: O-N in CC(=O)C=CC=NOC(F)(F)F 267.9, N-H in ammonia (N) 448.6
  formed: O-N in NOC(F)(F)F 278.8, N-H in CC(=O)C=CC=N 383.9

CC1CCN=N1 + ammonia (N) -> methylamine (CN) + C1CN=NC1: ΔH 58.9 kJ/mol
  broken: C-C in CC1CCN=N1 321.6, N-H in ammonia (N) 448.6
  formed: C-N in methylamine (CN) 352.4, C-H in C1CN=NC1 358.9

c1coc(-c2cc[nH]n2)c1 + hydrogen bromide (Br) -> Brc1cc[nH]n1 + furan (c1ccoc1): ΔH 62.0 kJ/mol
  broken: C-C in c1coc(-c2cc[nH]n2)c1 553.5, Br-H in hydrogen bromide (Br) 364.7
  formed: C-Br in Brc1cc[nH]n1 354.5, C-H in furan (c1ccoc1) 501.7